# Geometry, computed (gas phase, Å, at the energy minimum)

21
C8H9NO2S
H 1.91 2.28 0.83
C -1.37 -1.48 -0.32
O -0.05 -1.70 -0.10
H 3.35 2.02 -1.20
C -2.17 -2.64 0.17
C 2.45 0.14 -1.72
C 1.81 1.42 0.18
C 0.80 -0.65 -0.38
H -1.98 2.08 2.15
C -1.27 1.90 1.34
N 1.56 -0.81 -1.45
C 2.61 1.28 -0.94
H -1.81 1.58 0.45
H -2.15 -2.65 1.26
H -3.20 -2.55 -0.18
C 0.87 0.45 0.48
H -1.73 -3.57 -0.18
H 3.06 -0.02 -2.60
S -0.17 0.59 1.91
O -1.80 -0.48 -0.82
H -0.72 2.82 1.15

Structure: CSc1cccnc1OC(C)=O

25
C8H15NSi
H 3.18 0.34 -0.30
N 1.05 -0.27 -1.80
Si -1.40 0.22 -0.48
H -1.16 2.67 -0.19
H -3.23 0.47 -2.12
H 0.38 -0.19 -2.57
C -2.16 0.26 -2.19
C 0.46 -0.12 -0.67
C 1.29 -0.21 0.58
C -1.63 1.87 0.38
C 4.12 -0.61 2.62
C 2.77 -0.46 0.33
H -2.04 -0.69 -2.70
H 2.90 -1.37 -0.25
H -2.01 -2.12 0.08
H -1.72 1.04 -2.81
H -1.19 1.85 1.37
C -2.17 -1.14 0.54
H -2.69 2.10 0.49
H -3.24 -0.98 0.65
H -1.73 -1.17 1.54
C 3.53 -0.54 1.57
H 1.16 0.72 1.16
H 0.89 -1.00 1.22
H 4.66 -0.67 3.54

Structure: C#CCCC(=N)[Si](C)(C)C

26
C11H10N4O
C -1.32 5.26 -1.62
N -0.10 -0.93 0.58
H -1.58 0.98 0.02
N 1.52 1.51 -1.16
N -0.96 2.77 -0.82
C 1.32 2.76 -1.54
H -1.58 -2.21 2.20
C 0.14 -2.28 0.95
C 0.07 3.38 -1.37
H 2.13 3.29 -2.01
H -2.08 4.70 -2.16
C -0.77 -2.83 1.84
C 1.33 -4.36 0.88
C 0.48 0.89 -0.58
H 2.15 -4.96 0.51
H -1.58 5.31 -0.57
H -1.34 -4.57 2.96
O -0.04 4.65 -1.79
N 0.75 -0.45 -0.20
C -0.63 -4.15 2.26
C -0.75 1.51 -0.42
C 1.20 -3.05 0.46
H -1.21 6.26 -2.03
C 0.42 -4.92 1.78
H 1.90 -2.60 -0.23
H 0.53 -5.94 2.10

Structure: COc1cnc(/N=N/c2ccccc2)cn1

16
C7H7NO
C 0.26 0.54 -0.08
H 2.56 -1.92 0.11
C 1.65 -1.41 -0.17
C -0.90 2.17 1.15
H -2.38 1.79 2.22
O 0.12 1.87 0.32
H 0.89 -3.04 -1.34
N -1.71 1.32 1.61
H -0.88 3.24 1.35
H -1.59 0.46 -1.16
C 0.71 -2.03 -0.98
C -0.68 -0.07 -0.89
C -0.45 -1.36 -1.34
C 1.43 -0.11 0.29
H -1.18 -1.85 -1.97
H 2.14 0.40 0.91

Structure: N=COc1ccccc1

25
C9H12F3N
F -3.23 1.76 -0.37
C -0.99 1.05 -0.57
C -1.37 -0.44 -0.57
F -2.14 1.48 1.46
F -1.71 3.17 0.20
C 0.58 -1.83 0.33
H -1.49 -2.13 0.73
H -1.02 -0.88 -1.50
H 1.79 -0.44 1.42
H 0.39 1.35 1.07
H 0.80 -2.61 1.05
H 2.45 0.98 -0.53
C 1.70 -0.79 0.39
N 3.96 -1.98 -0.22
C -2.02 1.86 0.18
H -0.84 -0.72 1.52
C 1.51 0.43 -0.52
H 0.65 2.39 -0.30
H -2.46 -0.51 -0.59
C 2.97 -1.45 0.06
H 0.59 -2.31 -0.66
H -1.05 1.42 -1.60
C -0.82 -1.28 0.59
C 0.41 1.37 -0.02
H 1.33 0.11 -1.54

Structure: N#C[C@@H]1CCC[C@@H](C(F)(F)F)CC1

25
C9H12F3N
H 0.47 0.90 -2.23
H 1.95 -0.68 0.89
H -1.95 0.11 0.18
C -0.28 1.68 1.82
C -1.08 -1.10 -2.23
H 0.47 -1.41 -0.88
C -0.57 -0.77 1.58
F -0.28 -1.12 -3.30
N -0.82 2.70 1.74
C 1.54 1.01 -0.39
C 1.66 0.36 0.99
H 2.40 0.68 -0.97
H 1.63 2.09 -0.28
H 2.47 0.86 1.53
F -2.09 -0.27 -2.51
C 0.40 0.39 1.88
H 0.72 0.26 2.91
C -0.33 -0.67 -0.98
C -1.27 -0.74 0.23
H -0.51 1.45 -0.90
C 0.25 0.73 -1.17
H -1.88 -1.65 0.16
H 0.01 -1.69 1.68
F -1.59 -2.33 -2.11
H -1.33 -0.79 2.36

Structure: N#C[C@@H]1CCC[C@H](C(F)(F)F)CC1